## Reaction enthalpies from bond strengths, calculated (isolated molecules, 298.15 K, bond dissociation enthalpies in kcal/mol, ±0.4 kcal/mol)

OCCC=C(O)CS + [H][H] -> O + CCC=C(O)CS; broken O-C in OCCC=C(O)CS 97.0, H-H in [H][H] 104.1; formed O-H in O 118.6, C-H in CCC=C(O)CS 101.5; ΔH 201.1 - 220.1 = -19.0 kcal/mol

C#CC=C=CC + Cl -> C#CC=C=CCCl + [H][H]; broken C-H in C#CC=C=CC 89.6, Cl-H in Cl 103.0; formed C-Cl in C#CC=C=CCCl 71.1, H-H in [H][H] 104.1; ΔH 192.6 - 175.2 = 17.4 kcal/mol